Bonds broken and formed, computed (isolated molecules, 298.15 K, bond dissociation enthalpies in kJ/mol, from a machine-learned potential, ±3 kJ/mol)

COC(=O)CNC(=O)NCCc1ccccc1 + OO → COC(=O)CNC(=O)NCCO + Oc1ccccc1; broken C-C in COC(=O)CNC(=O)NCCc1ccccc1 439.2, O-O in OO 209.5; formed C-O in COC(=O)CNC(=O)NCCO 400.4, C-O in Oc1ccccc1 465.9; ΔH 648.7 - 866.3 = -217.6 kJ/mol

CN(CC(C)(C)C)C(=O)CS(C)(=O)=O + ClCl → CN(CC(C)(C)Cl)C(=O)CS(C)(=O)=O + CCl; broken C-C in CN(CC(C)(C)C)C(=O)CS(C)(=O)=O 363.8, Cl-Cl in ClCl 242.0; formed C-Cl in CN(CC(C)(C)Cl)C(=O)CS(C)(=O)=O 354.3, C-Cl in CCl 349.7; ΔH 605.8 - 704.0 = -98.2 kJ/mol